**Calculated bond strengths (gas phase, 298.15 K, from a machine-learned potential, ±0.5 kcal/mol)**

COP(C)(=O)OCC1CO1:

bond  radicals formed              bond dissociation enthalpy (kcal/mol)
C-O   COP(C)([O])=O + [CH2]C1CO1   89.7
C-O   [CH3] + CP([O])(=O)OCC1CO1   91.3
C-P   CO[P](=O)OCC1CO1 + [CH3]     94.5
C-C   [CH2]OP(C)(=O)OC + [CH]1CO1  95.7
C-H   COP(C)(=O)O[CH]C1CO1 + [H]   95.8
C-H   [CH2]OP(C)(=O)OCC1CO1 + [H]  100.4
C-H   [CH2]P(=O)(OC)OCC1CO1 + [H]  103.7
C-H   COP(C)(=O)OC[C]1CO1 + [H]    104.1
C-H   COP(C)(=O)OCC1[CH]O1 + [H]   104.4
O-P   C[O] + C[P](=O)OCC1CO1       110.7
O-P   CO[P](C)=O + [O]CC1CO1       111.6

COP(C)(=O)OCC=O:

bond  radicals formed            bond dissociation enthalpy (kcal/mol)
C-C   [CH2]OP(C)(=O)OC + [CH]=O  81.9
C-O   COP(C)([O])=O + [CH2]C=O   83.7
C-H   COP(C)(=O)O[CH]C=O + [H]   89.0
C-H   COP(C)(=O)OC[C]=O + [H]    89.9
C-O   [CH3] + CP([O])(=O)OCC=O   92.0
C-P   CO[P](=O)OCC=O + [CH3]     95.9
C-H   [CH2]OP(C)(=O)OCC=O + [H]  100.3
C-H   [CH2]P(=O)(OC)OCC=O + [H]  103.7
O-P   C[O] + C[P](=O)OCC=O       111.1
O-P   CO[P](C)=O + [O]CC=O       111.4

COP(C)(=O)OCCC#N:

bond  radicals formed              bond dissociation enthalpy (kcal/mol)
C-C   [CH2]OP(C)(=O)OC + [CH2]C#N  83.4
C-O   [CH3] + CP([O])(=O)OCCC#N    91.6
C-O   COP(C)([O])=O + [CH2]CC#N    93.6
C-P   CO[P](=O)OCCC#N + [CH3]      95.3
C-H   COP(C)(=O)OC[CH]C#N + [H]    95.8
C-H   COP(C)(=O)O[CH]CC#N + [H]    98.7
C-H   [CH2]OP(C)(=O)OCCC#N + [H]   100.2
C-H   [CH2]P(=O)(OC)OCCC#N + [H]   104.5
O-P   C[O] + C[P](=O)OCCC#N        111.1
O-P   CO[P](C)=O + N#CCC[O]        111.8
C-C   [CH2]COP(C)(=O)OC + [C]#N    122.1

COP(C)(=O)OCCF:

bond  radicals formed            bond dissociation enthalpy (kcal/mol)
C-C   [CH2]OP(C)(=O)OC + [CH2]F  91.3
C-O   [CH3] + CP([O])(=O)OCCF    91.7
C-O   COP(C)([O])=O + [CH2]CF    92.4
C-P   CO[P](=O)OCCF + [CH3]      94.7
C-H   COP(C)(=O)O[CH]CF + [H]    99.3
C-H   [CH2]OP(C)(=O)OCCF + [H]   99.6
C-H   COP(C)(=O)OC[CH]F + [H]    99.8
C-H   [CH2]P(=O)(OC)OCCF + [H]   103.7
O-P   C[O] + C[P](=O)OCCF        111.0
O-P   CO[P](C)=O + [O]CCF        111.5
C-F   [CH2]COP(C)(=O)OC + [F]    113.3

COP(C)(=O)OCCO:

bond  radicals formed            bond dissociation enthalpy (kcal/mol)
C-C   [CH2]OP(C)(=O)OC + [CH2]O  90.2
C-O   [CH3] + CP([O])(=O)OCCO    91.9
C-H   COP(C)(=O)OC[CH]O + [H]    92.1
C-P   CO[P](=O)OCCO + [CH3]      95.4
C-O   COP(C)([O])=O + [CH2]CO    96.1
C-O   [CH2]COP(C)(=O)OC + [OH]   98.8
C-H   [CH2]OP(C)(=O)OCCO + [H]   99.1
C-H   COP(C)(=O)O[CH]CO + [H]    99.3
C-H   [CH2]P(=O)(OC)OCCO + [H]   104.1
O-H   COP(C)(=O)OCC[O] + [H]     109.3
O-P   C[O] + C[P](=O)OCCO        110.9
O-P   CO[P](C)=O + [O]CCO        113.3

COP(C)(=O)OCF:

bond  radicals formed          bond dissociation enthalpy (kcal/mol)
C-O   [CH3] + CP([O])(=O)OCF   93.1
C-P   CO[P](=O)OCF + [CH3]     95.7
C-O   COP(C)([O])=O + [CH2]F   98.8
C-H   [CH2]OP(C)(=O)OCF + [H]  100.1
C-H   COP(C)(=O)O[CH]F + [H]   101.6
C-H   [CH2]P(=O)(OC)OCF + [H]  104.1
O-P   CO[P](C)=O + [O]CF       107.2
O-P   C[O] + C[P](=O)OCF       111.7
C-F   [CH2]OP(C)(=O)OC + [F]   117.1

COP(C)(=O)OCN(C)C:

bond  radicals formed              bond dissociation enthalpy (kcal/mol)
C-N   C[N]COP(C)(=O)OC + [CH3]     80.9
C-N   [CH2]OP(C)(=O)OC + C[N]C     84.7
C-O   COP(C)([O])=O + [CH2]N(C)C   89.3
C-O   [CH3] + CN(C)COP(C)([O])=O   89.3
C-P   CO[P](=O)OCN(C)C + [CH3]     92.9
C-H   [CH2]N(C)COP(C)(=O)OC + [H]  93.3
C-H   COP(C)(=O)O[CH]N(C)C + [H]   96.0
C-H   [CH2]OP(C)(=O)OCN(C)C + [H]  98.6
C-H   [CH2]P(=O)(OC)OCN(C)C + [H]  103.7
O-P   C[O] + CN(C)CO[P](C)=O       109.9
O-P   CO[P](C)=O + CN(C)C[O]       111.3

COP(C)(=O)OCP(C)C:

bond  radicals formed              bond dissociation enthalpy (kcal/mol)
C-P   [CH2]OP(C)(=O)OC + C[P]C     71.0
C-P   COP(C)(=O)OC[P]C + [CH3]     76.1
C-O   COP(C)([O])=O + [CH2]P(C)C   85.2
C-O   [CH3] + CP(C)COP(C)([O])=O   89.4
C-P   CO[P](=O)OCP(C)C + [CH3]     92.9
C-H   COP(C)(=O)O[CH]P(C)C + [H]   94.7
C-H   [CH2]P(C)COP(C)(=O)OC + [H]  98.6
C-H   [CH2]OP(C)(=O)OCP(C)C + [H]  98.8
O-P   CO[P](C)=O + CP(C)C[O]       102.7
C-H   [CH2]P(=O)(OC)OCP(C)C + [H]  103.5
O-P   C[O] + CP(C)CO[P](C)=O       109.5